# Bond strengths (computed, isolated molecules, 298.15 K, from a machine-learned potential, ±0.02 eV)

## COC(=O)CC(=O)CC=[N+]=[N-]

bond: radicals formed | bond dissociation enthalpy (eV)
- C-C: COC(=O)C[C]=O + [CH2]C=[N+]=[N-] | 2.922
- C-H: COC(=O)CC(=O)[CH]C=[N+]=[N-] + hydrogen atom ([H]) | 3.212
- C-C: [CH2]C(=O)OC + [N-]=[N+]=CC[C]=O | 3.466
- C-C: [CH2]C(=O)CC(=O)OC + [CH]=[N+]=[N-] | 3.516
- C-C: CO[C]=O + [CH2]C(=O)CC=[N+]=[N-] | 3.802
- C-O: methyl radical ([CH3]) + [N-]=[N+]=CCC(=O)CC([O])=O | 3.896
- C-H: COC(=O)[CH]C(=O)CC=[N+]=[N-] + hydrogen atom ([H]) | 4.029
- C-H: COC(=O)CC(=O)C[C]=[N+]=[N-] + hydrogen atom ([H]) | 4.187
- C-H: [CH2]OC(=O)CC(=O)CC=[N+]=[N-] + hydrogen atom ([H]) | 4.350
- C-O: methoxy radical (C[O]) + [N-]=[N+]=CCC(=O)C[C]=O | 4.413

## COC(=O)CC(=O)CCO

- C-C: [CH2]C(=O)OC + O=[C]CCO | 3.448
- C-C: [CH2]C(=O)CC(=O)OC + [CH2]O | 3.605
- C-C: CO[C]=O + [CH2]C(=O)CCO | 3.735
- C-C: COC(=O)C[C]=O + [CH2]CO | 3.785
- C-O: methyl radical ([CH3]) + [O]C(=O)CC(=O)CCO | 3.878
- C-H: COC(=O)[CH]C(=O)CCO + hydrogen atom ([H]) | 4.017
- C-H: COC(=O)CC(=O)[CH]CO + hydrogen atom ([H]) | 4.069
- C-H: COC(=O)CC(=O)C[CH]O + hydrogen atom ([H]) | 4.134
- C-O: [CH2]CC(=O)CC(=O)OC + hydroxyl radical ([OH]) | 4.180
- C-H: [CH2]OC(=O)CC(=O)CCO + hydrogen atom ([H]) | 4.334
- C-O: methoxy radical (C[O]) + O=[C]CC(=O)CCO | 4.353
- O-H: COC(=O)CC(=O)CC[O] + hydrogen atom ([H]) | 4.666

## COC(=O)CC(=O)CF

- C-C: [CH2]C(=O)OC + O=[C]CF | 3.485
- C-C: COC(=O)C[C]=O + [CH2]F | 3.668
- C-C: CO[C]=O + [CH2]C(=O)CF | 3.718
- C-O: methyl radical ([CH3]) + [O]C(=O)CC(=O)CF | 3.891
- C-H: COC(=O)CC(=O)[CH]F + hydrogen atom ([H]) | 3.967
- C-H: COC(=O)[CH]C(=O)CF + hydrogen atom ([H]) | 4.079
- C-H: [CH2]OC(=O)CC(=O)CF + hydrogen atom ([H]) | 4.335
- C-O: methoxy radical (C[O]) + O=[C]CC(=O)CF | 4.367
- C-F: [CH2]C(=O)CC(=O)OC + fluorine atom ([F]) | 4.537

## COC(=O)CC(=O)CN

- C-H: COC(=O)CC(=O)[CH]N + hydrogen atom ([H]) | 3.285
- C-C: [CH2]C(=O)OC + NC[C]=O | 3.387
- C-C: COC(=O)C[C]=O + [CH2]N | 3.393
- C-N: [CH2]C(=O)CC(=O)OC + amino radical ([NH2]) | 3.493
- C-C: CO[C]=O + [CH2]C(=O)CN | 3.745
- C-O: methyl radical ([CH3]) + NCC(=O)CC([O])=O | 3.843
- C-H: COC(=O)[CH]C(=O)CN + hydrogen atom ([H]) | 4.018
- C-H: [CH2]OC(=O)CC(=O)CN + hydrogen atom ([H]) | 4.326
- C-O: methoxy radical (C[O]) + NCC(=O)C[C]=O | 4.351
- N-H: COC(=O)CC(=O)C[NH] + hydrogen atom ([H]) | 4.366